Proton affinities (calculated, gas phase, 298.15 K, ±0.02 eV)

**O=Cc1ccncc1CO**

ion formed,atom,proton affinity (eV)
O=Cc1cc[nH+]cc1CO,N,9.537
OCc1cnccc1C=[OH+],O,8.772

**O=Cc1ccncc1Cc1ccccc1**

ion formed,atom,proton affinity (eV)
O=Cc1cc[nH+]cc1Cc1ccccc1,N,9.632
[OH+]=Cc1ccncc1Cc1ccccc1,O,8.675

**O=Cc1ccncc1Cl**

ion formed,atom,proton affinity (eV)
O=Cc1cc[nH+]cc1Cl,N,9.182
[OH+]=Cc1ccncc1Cl,O,8.210

**O=Cc1ccncc1F**

ion formed,atom,proton affinity (eV)
O=Cc1cc[nH+]cc1F,N,9.132
[OH+]=Cc1ccncc1F,O,8.129

**O=Cc1ccncc1O**

ion formed,atom,proton affinity (eV)
O=Cc1cc[nH+]cc1O,N,9.400
Oc1cnccc1C=[OH+],O,8.332

**O=Cc1ccncc1[N+](=O)[O-]**

ion formed,atom,proton affinity (eV)
O=Cc1cc[nH+]cc1[N+](=O)[O-],N,8.863
O=[N+]([O-])c1cnccc1C=[OH+],O,8.263

**O=Cc1cnccc1-c1ccccc1**

ion formed,atom,proton affinity (eV)
O=Cc1c[nH+]ccc1-c1ccccc1,N,9.621
[OH+]=Cc1cnccc1-c1ccccc1,O,8.853

**O=Cc1cnccc1Br**

ion formed,atom,proton affinity (eV)
O=Cc1c[nH+]ccc1Br,N,9.315
[OH+]=Cc1cnccc1Br,O,8.441

**O=Cc1cnccc1Cl**

ion formed,atom,proton affinity (eV)
O=Cc1c[nH+]ccc1Cl,N,9.296
[OH+]=Cc1cnccc1Cl,O,8.411

**O=Cc1cnccc1S**

ion formed,atom,proton affinity (eV)
O=Cc1c[nH+]ccc1S,N,9.501
[OH+]=Cc1cnccc1S,O,8.461

**O=[N+]([O-])c1ccncc1-c1ccccc1**

ion formed,atom,proton affinity (eV)
O=[N+]([O-])c1cc[nH+]cc1-c1ccccc1,N,9.330

**O=[N+]([O-])c1ccncc1Br**

ion formed,atom,proton affinity (eV)
O=[N+]([O-])c1cc[nH+]cc1Br,N,8.954